**Computed enthalpies of isomers (isolated molecules, 298.15 K)**

C5H10O2Si (±0.4 kcal/mol):

isomer,ΔH relative to the lowest isomer listed (kcal/mol)
C[Si](C)(C)C(=O)C=O,0.0
C=C[SiH2]COC(C)=O,15.3
CC(C)C(=O)C(=O)[SiH3],23.1
CC#CCO[SiH2]CO,32.1

C7H13ClN2O (±0.2 kcal/mol):

isomer,ΔH relative to the lowest isomer listed (kcal/mol)
CC(=O)N[C@H]1CCC[C@@H](Cl)N1,0.0
CC(=O)N[C@H]1CCC[C@H](Cl)N1,1.1

C6H5BrClFN4 (±0.2 kcal/mol):

isomer,ΔH relative to the lowest isomer listed (kcal/mol)
F[C@H]1CNc2nncnc2[C@@]1(Cl)Br,0.0
F[C@H]1CNc2nncnc2[C@]1(Cl)Br,0.9

C6H11BrO2 (±0.4 kcal/mol):

isomer,ΔH relative to the lowest isomer listed (kcal/mol)
CC(=O)OCCCCBr,0.0
COC(=O)C[C@H](C)CBr,0.6
CCC[C@H](Br)C(=O)OC,4.5
OC[C@H]1CCC[C@H](Br)O1,12.0

C4H6ClNO2 (±0.18 kcal/mol):

isomer,ΔH relative to the lowest isomer listed (kcal/mol)
CC(=O)O/N=C/CCl,0.0
CC(=O)O/N=C\CCl,0.4

C6H12O3 (±0.19 kcal/mol):

isomer,ΔH relative to the lowest isomer listed (kcal/mol)
C=CC[C@H](O)[C@@H](O)CO,0.0
C=CC[C@H](O)[C@H](O)CO,1.1

C14H23N3O2 (±0.8 kcal/mol):

isomer,ΔH relative to the lowest isomer listed (kcal/mol)
c1[nH]nc2c1[C@H](OC[C@H]1CCCCO1)NCCCC2,0.0
ON[C@]1(CCCc2ccc(O)nc2)CCCNCC1,9.8
NCc1ccc(O[C@H]2CCCCCNC2)c(NO)c1,27.7
C=CCC(=O)[C@]1(C#N)C[C@H](N(C)C)C[C@H](OC)CN1,28.0

C10H8N4O5 (±0.8 kcal/mol):

isomer,ΔH relative to the lowest isomer listed (kcal/mol)
O=C(O)c1ncc2nc([C@H](CO)[N+](=O)[O-])ccc2n1,0.0
O=C(O[C@H](Cc1ccccc1)[N+](=O)[O-])c1nnno1,58.4